**Calculated conformers (isolated molecules, atoms numbered as in the SMILES, hydrogens last, ±0.4 kJ/mol)**

**CC[C@@H]1CC[C@@](N)(C(C)C)[C@]2(OC)CCC[C@@H]2N1**

conformer,shape,energy above the lowest (kJ/mol)
1,C1-C2-C3-C4 -63°; C5-C6-N7-H29 58°; C5-C6-C8-C9 -76°; C6-C11-O12-C13 -164°; hydrogen bond N7-H···N18 2.07 Å,0.0
2,C1-C2-C3-C4 -171°; C5-C6-N7-H29 -74°; C5-C6-C8-C9 -60°; C6-C11-O12-C13 -163°; hydrogen bond N7-H···N18 2.09 Å,1.8
3,C1-C2-C3-C4 61°; C5-C6-N7-H29 -73°; C5-C6-C8-C9 -60°; C6-C11-O12-C13 -163°; hydrogen bond N7-H···N18 2.09 Å,5.2
4,C1-C2-C3-C4 -171°; C5-C6-N7-H29 63°; C5-C6-C8-C9 62°; C6-C11-O12-C13 -164°; hydrogen bond N7-H···N18 2.12 Å,7.8
5,C1-C2-C3-C4 -178°; C5-C6-N7-H29 64°; C5-C6-C8-C9 72°; C6-C11-O12-C13 -165°; hydrogen bond N7-H···N18 2.00 Å,8.6

**CC[C@@H]1CC[C@@](N)(C(C)C)[C@]2(OC)CCC[C@H]2N1**

conformer,shape,energy above the lowest (kJ/mol)
1,C1-C2-C3-C4 -170°; C5-C6-N7-H29 161°; C5-C6-C8-C9 166°; C6-C11-O12-C13 179°; hydrogen bond N18-H···O12 2.23 Å,0.0
2,C1-C2-C3-C4 -72°; C5-C6-N7-H29 166°; C5-C6-C8-C9 74°; C6-C11-O12-C13 179°,10.7
3,C1-C2-C3-C4 -167°; C5-C6-N7-H29 41°; C5-C6-C8-C9 174°; C6-C11-O12-C13 177°,11.7
4,C1-C2-C3-C4 56°; C5-C6-N7-H29 166°; C5-C6-C8-C9 74°; C6-C11-O12-C13 179°,12.6
5,C1-C2-C3-C4 -176°; C5-C6-N7-H29 165°; C5-C6-C8-C9 -60°; C6-C11-O12-C13 176°,13.0

**CC[C@@H]1CC[C@](N)(C(C)C)[C@@]2(OC)CCC[C@@H]2N1**

conformer,shape,energy above the lowest (kJ/mol)
1,C1-C2-C3-C4 -177°; C5-C6-N7-H29 -158°; C5-C6-C8-C9 -174°; C6-C11-O12-C13 -177°,0.0
2,C1-C2-C3-C4 -67°; C5-C6-N7-H29 -41°; C5-C6-C8-C9 63°; C6-C11-O12-C13 -177°,1.7
3,C1-C2-C3-C4 58°; C5-C6-N7-H29 -157°; C5-C6-C8-C9 -48°; C6-C11-O12-C13 -176°,4.2
4,C1-C2-C3-C4 -177°; C5-C6-N7-H29 -177°; C5-C6-C8-C9 60°; C6-C11-O12-C13 -177°,7.6
5,C1-C2-C3-C4 59°; C5-C6-N7-H29 63°; C5-C6-C8-C9 -176°; C6-C11-O12-C13 -177°,8.7

**CC[C@@H]1CC[C@@H](N)CS1**

conformer,shape,energy above the lowest (kJ/mol)
1,C1-C2-C3-C4 -174°; C5-C6-N7-H21 -174°; C2 on C3 equatorial; N7 on C6 equatorial,0.0
2,C1-C2-C3-C4 -65°; C5-C6-N7-H21 62°; C2 on C3 equatorial; N7 on C6 equatorial,1.5
3,C1-C2-C3-C4 59°; C5-C6-N7-H21 62°; C2 on C3 equatorial; N7 on C6 equatorial,3.6
4,C1-C2-C3-C4 -60°; C5-C6-N7-H21 66°,19.2
5,C1-C2-C3-C4 65°; C5-C6-N7-H21 -176°,20.0